Geometry, computed (isolated molecules, Å, at the energy minimum)

36
C12H15N5O4
C 2.0958 1.6767 -1.4225
N 0.5523 0.0148 -0.5496
C -1.3122 -3.6379 1.4137
N -1.6056 -5.6516 0.5610
N -1.0916 -5.7964 1.6939
H 1.3969 4.3571 -3.5048
O 0.1267 -1.4074 3.2211
H -1.6295 -0.7364 5.7548
C -1.2362 -1.0179 4.7937
O -1.2752 0.3618 0.7753
H -0.0105 0.8871 -3.0373
H -0.4749 3.7257 -2.0097
H 2.7309 1.5313 -0.5477
H -2.3415 -1.7971 1.1327
N -2.0189 -1.4292 3.7424
H 2.4245 0.9646 -2.1881
H 0.3378 2.0304 -0.2446
O -0.3583 -1.6978 0.5416
H 1.9859 3.8056 -1.1690
H -0.4444 -4.4757 3.2656
H 3.2693 3.2860 -2.2453
C 2.2332 3.0964 -1.9639
C -0.8784 -4.5733 2.2886
C -0.2773 1.5993 -2.2499
H -0.7965 3.1642 -3.6394
C 1.3046 3.3297 -3.1509
C -0.4327 -0.3517 0.2832
C -1.1259 -1.6388 2.8325
H 1.1332 -0.7094 -0.9340
C -1.3580 -2.1490 1.4428
C 0.6495 1.3737 -1.0595
N 0.0421 -0.9782 4.5542
H -1.3042 1.3885 -1.9496
O -1.7767 -4.2481 0.3254
H 1.6077 2.6801 -3.9775
C -0.1420 3.0230 -2.7790
SMILES: O=C(NC1CCCCC1)O[C@@H](c1cnno1)c1ncno1

50
C21H26N2O
C -0.7836 0.0151 0.6196
H -3.1582 -2.4013 0.9321
H -0.7468 -2.7440 3.6039
H 0.4518 -2.2780 0.1802
C -2.6775 -3.3404 1.2147
H -3.3311 -4.1353 0.8510
C -0.2789 -2.4314 0.9722
H 2.0978 2.8337 -4.6052
H -0.9307 -4.4496 0.5970
C -2.1987 0.0922 3.0312
H -3.0349 4.5270 2.0602
C 3.4299 0.7572 -1.5400
C 4.2994 0.8717 -2.7884
C -1.6169 -1.0789 2.6189
C -0.8858 -1.1207 1.3899
H 2.2331 1.0856 -4.6426
H -3.6370 -3.3312 3.1163
C -2.1033 1.2698 2.2533
O -0.5194 -0.6355 -1.6625
C 1.5327 1.8600 -2.7655
C -1.3949 1.2326 1.0319
H 4.2089 -0.0494 -3.3712
H 4.4882 2.1020 -4.5529
C -1.7447 -2.3427 3.4223
C -2.6173 -3.4222 2.7385
N 1.1493 0.5641 -0.7069
C 1.9568 0.6689 -1.9106
H -2.2600 -4.4077 3.0441
H 1.7768 -0.2467 -2.4779
H -2.1633 -2.1051 4.3999
H 0.2627 -2.8497 1.8221
H 3.7127 -0.1150 -0.9486
H 0.4792 1.7548 -3.0277
C 3.8764 2.0562 -3.6511
H -3.2508 2.5693 3.5538
C -2.5835 3.5799 1.7981
C -0.0576 -0.0501 -0.6950
H 1.4315 1.0677 0.1170
C -1.3378 -3.4417 0.4904
N -1.9231 3.5555 0.6100
C 2.3986 1.9670 -4.0161
H 4.0545 2.9836 -3.0984
H 5.3479 0.9638 -2.5029
H 3.5837 1.6417 -0.9110
H 1.6360 2.7716 -2.1673
C -1.3605 2.4219 0.2568
C -2.6999 2.4953 2.6259
H -0.8490 2.4185 -0.6993
H -1.5116 -3.2739 -0.5729
H -2.7514 0.1238 3.9626
SMILES: O=C(NC1CCCCC1)c1c2c(cc3ccncc13)CCCCC2

28
C9H14N4O
C -1.2255 -1.8236 2.2461
N -0.5674 -0.5395 0.3592
N -1.9487 -3.3903 3.5016
H -0.2810 -0.2900 -2.2810
C 2.0926 1.7483 -1.1103
C -1.4922 -2.1250 3.5561
N -1.9689 -3.8621 2.2432
C -0.5522 0.6402 -1.7691
O -0.4071 0.3793 2.4366
C 1.5194 0.5579 -0.3490
N -1.5292 -2.9084 1.4794
C -0.6915 -0.5551 1.7009
H 1.8426 -0.3741 -0.8238
H -0.3555 1.8270 -3.5585
H -2.2552 -3.9855 4.2502
H -0.7875 -1.3894 -0.1354
H 1.8222 2.6713 -0.5889
H -1.3926 -1.5560 4.4603
C -0.0066 0.5958 -0.3493
H 1.8955 0.9146 -3.0810
H -0.3165 2.7528 -2.0691
C 0.0258 1.8251 -2.5367
H -1.6417 0.6904 -1.7427
C 1.5508 1.7979 -2.5348
H 1.9429 2.6692 -3.0608
H 1.8742 0.5436 0.6817
H 3.1817 1.6977 -1.1170
H -0.3287 1.4881 0.1922
SMILES: O=C(NC1CCCCC1)c1c[nH]nn1

41
C15H18N6OS
C -3.1385 -3.8412 -0.9072
C 2.2786 3.5197 -0.4986
S 3.6297 4.5351 0.0006
C 2.7929 1.9528 1.3762
C 2.4580 0.9270 2.1624
H -3.0264 -0.5406 -1.2554
H 3.6929 2.5186 1.5767
C -2.8280 -3.1163 -2.2126
H 3.5564 5.3724 -1.0378
N 0.9502 1.5636 -0.1069
C 0.1922 1.8896 -1.1480
H -3.9397 -4.5663 -1.0547
H 1.6775 4.7383 -2.1672
H -3.7338 -2.6234 -2.5775
C 0.4177 3.0224 -1.9261
O -1.6769 1.2389 -2.4624
H -3.7037 -3.3747 1.1286
C -2.1359 -1.0785 -0.9204
C -3.5212 -2.8523 0.1891
H -4.4564 -2.3555 -0.0845
H 4.9864 1.7273 3.3633
N 4.6994 0.1955 4.8100
C -1.7370 -2.0705 -2.0095
N 3.2228 0.5064 3.2580
H -1.5225 -2.2782 0.7453
H -2.2548 -4.4034 -0.5904
H -1.5384 -1.5246 -2.9318
H 1.5682 0.3367 2.0153
C -2.4388 -1.7956 0.3870
C -0.9555 0.9841 -1.5078
H -0.4212 -0.1973 0.0272
C 4.3985 0.9236 3.7655
C 1.9806 2.3528 0.2252
C 1.4744 3.8461 -1.5909
H -2.5242 -3.8272 -2.9815
N 3.6733 -0.6944 4.9423
N 2.7905 -0.5207 4.0264
N -1.1044 -0.0814 -0.7033
H -0.8065 -2.5614 -1.7063
H -2.7416 -1.0698 1.1436
H -0.2349 3.2226 -2.7618
SMILES: O=C(NC1CCCCC1)c1ccc(S)c(/C=C/n2cnnn2)n1